Calculated enthalpies of isomers (gas phase, 298.15 K)

C7H8N2O3S (±2 kJ/mol):

isomer,enthalpy above the lowest of these (kJ/mol)
CC(=O)c1cnc(S(C)(=O)=O)cn1,106
CS(=O)(=O)c1ccc(C(N)=O)cn1,21
CS(=O)(=O)c1cc(C(N)=O)ccn1,20
CS(=O)(=O)c1ccnc(C(N)=O)c1,4
CS(=O)(=O)c1cccc(C(N)=O)n1,0
CS(=O)(=O)c1ccc(C(N)=O)nc1,1

C8H15NO2S (±2 kJ/mol):

isomer,enthalpy above the lowest of these (kJ/mol)
C=C[C@H](O/C=C/N(C)C)[S@@](C)=O,283
CSC1CCN(OC(C)=O)CC1,109
CSN1CCC(OC(C)=O)CC1,0

C8H12O (±0.8 kJ/mol):

isomer,enthalpy above the lowest of these (kJ/mol)
C1CC1[C@H]1C[C@H]1[C@H]1CO1,4
C1CC1[C@H]1C[C@@H]1[C@H]1CO1,0
C1CC1[C@H]1C[C@H]1[C@@H]1CO1,6
C1CC1[C@H]1C[C@@H]1[C@@H]1CO1,0

C6H11NO2S (±0.8 kJ/mol):

isomer,enthalpy above the lowest of these (kJ/mol)
CC(=O)C[C@H]1C[N@@]1[S@@](C)=O,12
CC(=O)C[C@H]1C[N@@]1[S@](C)=O,6
CC(=O)C[C@H]1C[N@]1[S@](C)=O,6
CC(=O)C[C@H]1C[N@]1[S@@](C)=O,0

C6H7NO2 (±0.8 kJ/mol):

isomer,enthalpy above the lowest of these (kJ/mol)
C#CC/C=C\C[N+](=O)[O-],8
C#CC/C=C/C[N+](=O)[O-],0

C6H7NO (±1.5 kJ/mol):

isomer,enthalpy above the lowest of these (kJ/mol)
N#C[C@H]1O[C@@H]1C1CC1,110
C#C[C@H](C=C)OC=N,165
C=C(C)[C@H]1O[C@@H]1C#N,75
C=CC(C=C)OC#N,101
C=CC(C=C)N=C=O,0